Molecules relaxed and distorted: calculated positions (Å); atoms in the order of the SMILES, hydrogens last

CSC[C@H](O)c1ccco1:

0.21 eV higher:
{"atoms": ["C", "S", "C", "C", "O", "C", "C", "C", "C", "O", "H", "H", "H", "H", "H", "H", "H", "H", "H", "H"],
 "positions": [[-1.05, 1.95, -0.31], [0.71, 2.29, -0.52], [1.45, 1.21, 0.73], [1.62, -0.24, 0.26], [2.3, -0.25, -1.0], [0.31, -0.94, 0.12], [-0.26, -1.64, -0.89], [-1.56, -2.04, -0.43], [-1.67, -1.55, 0.83], [-0.54, -0.88, 1.19], [-1.33, 2.08, 0.73], [-1.32, 0.95, -0.64], [-1.57, 2.69, -0.91], [2.43, 1.63, 0.92], [0.85, 1.26, 1.64], [2.23, -0.76, 1.0], [1.93, 0.34, -1.54], [0.2, -1.85, -1.84], [-2.3, -2.61, -0.96], [-2.45, -1.59, 1.57]]}

Relaxed:
{"atoms": ["C", "S", "C", "C", "O", "C", "C", "C", "C", "O", "H", "H", "H", "H", "H", "H", "H", "H", "H", "H"],
 "positions": [[-1.05, 1.95, -0.31], [0.71, 2.29, -0.52], [1.45, 1.21, 0.73], [1.62, -0.24, 0.26], [2.33, -0.31, -0.95], [0.31, -0.94, 0.12], [-0.26, -1.64, -0.89], [-1.56, -2.04, -0.43], [-1.67, -1.55, 0.83], [-0.54, -0.88, 1.19], [-1.33, 2.08, 0.73], [-1.32, 0.95, -0.64], [-1.57, 2.69, -0.91], [2.43, 1.63, 0.92], [0.85, 1.26, 1.64], [2.23, -0.76, 1.0], [1.93, 0.34, -1.54], [0.2, -1.85, -1.84], [-2.3, -2.61, -0.96], [-2.45, -1.59, 1.57]]}

CC(=O)C[C@H]1N[C@@H]1c1ccco1:

Relaxed:
{"atoms": ["C", "C", "O", "C", "C", "N", "C", "C", "C", "C", "C", "O", "H", "H", "H", "H", "H", "H", "H", "H", "H", "H", "H"],
 "positions": [[2.23, -2.42, 1.67], [2.18, -1.51, 0.48], [2.94, -0.57, 0.34], [1.12, -1.79, -0.57], [-0.1, -0.91, -0.36], [-0.42, -0.55, 1.03], [0.01, 0.5, 0.08], [-0.96, 1.49, -0.38], [-0.86, 2.81, -0.66], [-2.17, 3.24, -1.07], [-2.96, 2.14, -1.01], [-2.24, 1.06, -0.59], [3.01, -2.1, 2.35], [2.4, -3.45, 1.35], [1.26, -2.39, 2.16], [1.54, -1.59, -1.55], [0.81, -2.84, -0.52], [-0.94, -1.14, -1.01], [-1.43, -0.49, 1.13], [1.0, 0.89, 0.28], [0.03, 3.41, -0.58], [-2.47, 4.23, -1.37], [-4.0, 1.97, -1.21]]}

2.47 eV higher:
{"atoms": ["C", "C", "O", "C", "C", "N", "C", "C", "C", "C", "C", "O", "H", "H", "H", "H", "H", "H", "H", "H", "H", "H", "H"],
 "positions": [[2.23, -2.42, 1.67], [2.18, -1.51, 0.48], [3.17, -0.29, 0.3], [1.12, -1.79, -0.57], [-0.1, -0.91, -0.36], [-0.42, -0.55, 1.03], [0.01, 0.5, 0.08], [-0.96, 1.49, -0.38], [-0.86, 2.81, -0.66], [-2.17, 3.24, -1.07], [-2.96, 2.14, -1.01], [-2.24, 1.06, -0.59], [3.01, -2.1, 2.35], [2.4, -3.45, 1.35], [1.26, -2.39, 2.16], [1.54, -1.59, -1.55], [0.81, -2.84, -0.52], [-0.94, -1.14, -1.01], [-1.43, -0.49, 1.13], [1.0, 0.89, 0.28], [0.03, 3.41, -0.58], [-2.47, 4.23, -1.37], [-4.0, 1.97, -1.21]]}

COCc1ccc(Oc2ccccc2)cc1:

5.88 eV higher:
{"atoms": ["C", "O", "C", "C", "C", "C", "C", "O", "C", "C", "C", "C", "C", "C", "C", "C", "H", "H", "H", "H", "H", "H", "H", "H", "H", "H", "H", "H", "H", "H"],
 "positions": [[-0.54, 0.97, 4.61], [0.89, 0.79, 4.4], [1.24, 1.55, 3.36], [0.58, 1.1, 2.01], [0.6, -0.15, 1.4], [-0.03, -0.5, 0.36], [-0.51, 0.46, -0.37], [-1.26, 0.34, -1.69], [-0.72, -0.63, -2.57], [-1.59, -1.35, -3.12], [-0.98, -2.5, -4.09], [0.25, -2.42, -4.38], [1.08, -1.66, -3.68], [0.65, -0.68, -2.71], [-0.54, 1.95, -0.06], [0.09, 2.18, 1.22], [-0.84, 0.53, 5.43], [-1.24, 0.82, 3.78], [-0.57, 2.11, 4.86], [1.37, 2.52, 3.42], [2.44, 1.34, 3.29], [1.0, -1.01, 2.05], [-0.07, -1.48, -0.07], [-2.65, -1.49, -3.05], [-1.77, -3.09, -4.58], [0.69, -3.21, -4.98], [2.3, -1.69, -3.79], [1.35, -0.08, -2.14], [-1.06, 2.53, -0.69], [0.09, 3.21, 1.55]]}

Relaxed:
{"atoms": ["C", "O", "C", "C", "C", "C", "C", "O", "C", "C", "C", "C", "C", "C", "C", "C", "H", "H", "H", "H", "H", "H", "H", "H", "H", "H", "H", "H", "H", "H"],
 "positions": [[-0.54, 1.04, 4.66], [0.81, 0.74, 4.37], [1.3, 1.51, 3.29], [0.65, 1.17, 1.97], [0.62, -0.15, 1.53], [0.02, -0.48, 0.32], [-0.55, 0.53, -0.46], [-1.22, 0.26, -1.63], [-0.69, -0.68, -2.49], [-1.59, -1.5, -3.16], [-1.12, -2.41, -4.09], [0.24, -2.52, -4.35], [1.14, -1.7, -3.66], [0.68, -0.77, -2.73], [-0.53, 1.85, -0.03], [0.07, 2.16, 1.18], [-0.82, 0.44, 5.52], [-1.2, 0.78, 3.82], [-0.66, 2.1, 4.89], [1.18, 2.57, 3.5], [2.37, 1.29, 3.25], [1.05, -0.92, 2.14], [-0.02, -1.51, -0.02], [-2.65, -1.4, -2.95], [-1.82, -3.05, -4.62], [0.61, -3.24, -5.07], [2.2, -1.77, -3.86], [1.36, -0.13, -2.21], [-0.98, 2.6, -0.65], [0.08, 3.19, 1.52]]}

C=C[C@H](NC(C)=O)OC(=O)Cc1ccco1:

3.95 eV higher:
{"atoms": ["C", "C", "C", "N", "C", "C", "O", "O", "C", "O", "C", "C", "C", "C", "C", "O", "H", "H", "H", "H", "H", "H", "H", "H", "H", "H", "H", "H", "H"],
 "positions": [[-1.48, -3.13, 2.63], [-0.71, -2.11, 2.26], [-0.61, -1.69, 0.83], [0.73, -1.66, 0.35], [1.28, -1.85, -0.72], [2.46, -1.72, -1.34], [0.22, -2.49, -1.7], [-1.28, -0.41, 0.6], [-0.7, 0.67, 1.12], [0.28, 0.66, 1.82], [-1.41, 1.94, 0.68], [-0.71, 2.51, -0.5], [0.07, 3.61, -0.68], [0.48, 3.59, -2.06], [-0.08, 2.48, -2.6], [-0.81, 1.81, -1.67], [-1.54, -3.43, 3.67], [-2.05, -3.69, 1.91], [-0.13, -1.54, 2.98], [-1.16, -2.37, 0.18], [1.39, -1.11, 0.88], [2.61, -2.02, -2.37], [2.69, -0.66, -1.23], [3.14, -2.28, -0.69], [-2.44, 1.72, 0.44], [-1.35, 2.65, 1.49], [0.32, 4.33, 0.07], [1.1, 4.3, -2.56], [-0.06, 2.05, -3.58]]}

Relaxed:
{"atoms": ["C", "C", "C", "N", "C", "C", "O", "O", "C", "O", "C", "C", "C", "C", "C", "O", "H", "H", "H", "H", "H", "H", "H", "H", "H", "H", "H", "H", "H"],
 "positions": [[-1.48, -3.13, 2.63], [-0.71, -2.11, 2.26], [-0.61, -1.69, 0.83], [0.73, -1.66, 0.35], [1.03, -2.0, -0.95], [2.46, -1.72, -1.34], [0.22, -2.49, -1.7], [-1.28, -0.41, 0.6], [-0.7, 0.67, 1.12], [0.28, 0.66, 1.82], [-1.41, 1.94, 0.68], [-0.71, 2.51, -0.5], [0.07, 3.61, -0.68], [0.48, 3.59, -2.06], [-0.08, 2.48, -2.6], [-0.81, 1.81, -1.67], [-1.54, -3.43, 3.67], [-2.05, -3.69, 1.91], [-0.13, -1.54, 2.98], [-1.16, -2.37, 0.18], [1.39, -1.11, 0.88], [2.61, -2.02, -2.37], [2.69, -0.66, -1.23], [3.14, -2.28, -0.69], [-2.44, 1.72, 0.44], [-1.35, 2.65, 1.49], [0.32, 4.33, 0.07], [1.1, 4.3, -2.56], [-0.06, 2.05, -3.58]]}

COC/C=C/[C@H]1C[C@@H]1c1cccs1:

Relaxed:
{"atoms": ["C", "O", "C", "C", "C", "C", "C", "C", "C", "C", "C", "C", "S", "H", "H", "H", "H", "H", "H", "H", "H", "H", "H", "H", "H", "H", "H"],
 "positions": [[2.39, -1.75, 2.71], [3.3, -0.67, 2.56], [3.42, -0.26, 1.21], [2.2, 0.44, 0.7], [1.49, 0.02, -0.35], [0.29, 0.7, -0.87], [0.03, 0.71, -2.35], [-0.83, -0.13, -1.46], [-2.23, 0.25, -1.18], [-2.85, 0.39, 0.04], [-4.22, 0.74, -0.07], [-4.62, 0.87, -1.36], [-3.34, 0.56, -2.45], [2.73, -2.62, 2.14], [2.37, -2.0, 3.76], [1.39, -1.48, 2.37], [3.66, -1.12, 0.57], [4.27, 0.42, 1.2], [1.89, 1.32, 1.25], [1.81, -0.88, -0.88], [-0.02, 1.58, -0.32], [-0.42, 1.61, -2.76], [0.74, 0.21, -2.99], [-0.64, -1.2, -1.5], [-2.32, 0.24, 0.97], [-4.87, 0.9, 0.78], [-5.6, 1.14, -1.73]]}

5.93 eV higher:
{"atoms": ["C", "O", "C", "C", "C", "C", "C", "C", "C", "C", "C", "C", "S", "H", "H", "H", "H", "H", "H", "H", "H", "H", "H", "H", "H", "H", "H"],
 "positions": [[2.42, -1.79, 2.58], [3.33, -0.51, 2.65], [3.6, -0.21, 1.22], [2.26, 0.45, 0.7], [1.43, -0.05, -0.39], [0.21, 0.67, -0.84], [0.04, 0.79, -2.32], [-0.77, -0.15, -1.28], [-2.12, 0.16, -1.22], [-2.78, 0.37, 0.12], [-4.16, 0.73, -0.17], [-4.63, 0.82, -1.42], [-3.32, 0.51, -2.52], [2.73, -2.58, 2.06], [2.34, -2.0, 3.74], [1.31, -1.56, 2.43], [3.74, -1.19, 0.61], [4.23, 0.43, 1.14], [2.07, 1.44, 1.22], [1.74, -0.82, -0.91], [0.02, 1.48, -0.27], [-0.43, 1.6, -2.79], [0.85, 0.24, -3.09], [-0.66, -1.21, -1.54], [-2.31, 0.32, 0.94], [-4.93, 0.93, 0.81], [-5.64, 1.16, -1.75]]}

CCCC=C=CC(F)(F)F:

0.30 eV higher:
{"atoms": ["C", "C", "C", "C", "C", "C", "C", "F", "F", "F", "H", "H", "H", "H", "H", "H", "H", "H", "H"],
 "positions": [[1.66, -0.08, -2.88], [1.4, 0.57, -1.57], [0.78, -0.35, -0.53], [0.51, 0.27, 0.83], [-0.65, 0.45, 1.31], [-1.84, 0.49, 1.9], [-2.39, -0.5, 2.77], [-2.65, -0.01, 3.99], [-3.56, -0.99, 2.35], [-1.57, -1.53, 2.93], [2.1, 0.63, -3.61], [2.33, -0.95, -2.81], [0.72, -0.41, -3.32], [2.37, 0.97, -1.14], [0.74, 1.45, -1.68], [1.42, -1.21, -0.45], [-0.19, -0.74, -0.95], [1.38, 0.65, 1.33], [-2.48, 1.38, 1.74]]}

Relaxed:
{"atoms": ["C", "C", "C", "C", "C", "C", "C", "F", "F", "F", "H", "H", "H", "H", "H", "H", "H", "H", "H"],
 "positions": [[1.65, -0.08, -2.91], [1.39, 0.59, -1.57], [0.75, -0.37, -0.57], [0.52, 0.27, 0.77], [-0.65, 0.41, 1.33], [-1.83, 0.53, 1.88], [-2.39, -0.52, 2.79], [-2.65, -0.01, 4.01], [-3.55, -0.99, 2.32], [-1.57, -1.55, 2.96], [2.1, 0.62, -3.62], [2.32, -0.93, -2.8], [0.72, -0.44, -3.35], [2.32, 0.97, -1.15], [0.73, 1.45, -1.7], [1.4, -1.24, -0.44], [-0.2, -0.74, -0.96], [1.38, 0.66, 1.29], [-2.46, 1.39, 1.72]]}